## Calculated tautomeric equilibria (gas phase, 298.15 K, ±2 kJ/mol)

tautomer A: tautomer B, ΔH (A to B) (kJ/mol), ΔG (A to B) (kJ/mol)
CSC1CCC(C(C)=O)C1CCO: CSC1CCC(=C(C)O)C1CCO, 45.0, 43.9
CSC1CCC(C(C)=O)C1CCO: C=C(O)C1CCC(SC)C1CCO, 54.7, 57.3
NC(=O)n1cncn1: N=C(O)n1cncn1, 66.4, 68.7
C=Cc1ccnc2c(O)onc12: C=CC1=CC=NC2C(=O)ON=C12, 51.7, 49.8
C=Cc1ccnc2c(O)onc12: C=Cc1ccnc2c(=O)o[nH]c12, -30.4, -30.5